## Effects of one substituent, calculated (gas phase, 298.15 K, ±2 kJ/mol)

### Bond dissociation enthalpy

substituent	molecule	product	bond dissociation enthalpy (kJ/mol)
hydroxy	CC(=O)Nc1ccc2c(O)c[nH]c2c1	CC(=O)Nc1ccc2c(c1)[N]C=C2O + [H]	349
methylthio	CSc1c[nH]c2cc(NC(C)=O)ccc12	CSC1=C[N]c2cc(NC(C)=O)ccc21 + [H]	358
ethynyl	C#Cc1c[nH]c2cc(NC(C)=O)ccc12	C#CC1=C[N]c2cc(NC(C)=O)ccc21 + [H]	368
chloro	CC(=O)Nc1ccc2c(Cl)c[nH]c2c1	CC(=O)Nc1ccc2c(c1)[N]C=C2Cl + [H]	368
acetyl	CC(=O)Nc1ccc2c(C(C)=O)c[nH]c2c1	CC(=O)Nc1ccc2c(c1)[N]C=C2C(C)=O + [H]	388
methoxycarbonyl	COC(=O)c1c[nH]c2cc(NC(C)=O)ccc12	COC(=O)C1=C[N]c2cc(NC(C)=O)ccc21 + [H]	389
carboxy	CC(=O)Nc1ccc2c(C(=O)O)c[nH]c2c1	CC(=O)Nc1ccc2c(c1)[N]C=C2C(=O)O + [H]	391
trifluoromethyl	CC(=O)Nc1ccc2c(C(F)(F)F)c[nH]c2c1	CC(=O)Nc1ccc2c(c1)[N]C=C2C(F)(F)F + [H]	394

substituent	molecule	product	bond dissociation enthalpy (kJ/mol)
acetoxy	CCCC(N)COC(C)=O	CC[CH]C(N)COC(C)=O + [H]	414
benzyl	CCCC(N)CCc1ccccc1	CC[CH]C(N)CCc1ccccc1 + [H]	414
phenyl	CCCC(N)Cc1ccccc1	CC[CH]C(N)Cc1ccccc1 + [H]	415
carboxy	CCCC(N)CC(=O)O	CC[CH]C(N)CC(=O)O + [H]	415
fluoro	CCCC(N)CF	CC[CH]C(N)CF + [H]	416
cyano	CCCC(N)CC#N	CC[CH]C(N)CC#N + [H]	417
nitro	CCCC(N)C[N+](=O)[O-]	CC[CH]C(N)C[N+](=O)[O-] + [H]	418
amino	CCCC(N)CN	CC[CH]C(N)CN + [H]	419

### Proton affinity

substituent	molecule	product	proton affinity (kJ/mol)
nitro	O=C(O)C1CCN([N+](=O)[O-])CC1	O=C(O)C1CC[NH+]([N+](=O)[O-])CC1	839
bromo	O=C(O)C1CCN(Br)CC1	O=C(O)C1CC[NH+](Br)CC1	911
hydroxy	O=C(O)C1CCN(O)CC1	O=C(O)C1CC[NH+](O)CC1	919
vinyl	C=CN1CCC(C(=O)O)CC1	C=C[NH+]1CCC(C(=O)O)CC1	940
hydroxymethyl	O=C(O)C1CCN(CO)CC1	O=C(O)C1CC[NH+](CO)CC1	955
H	O=C(O)C1CCNCC1	O=C(O)C1CC[NH2+]CC1	955
phenyl	O=C(O)C1CCN(c2ccccc2)CC1	O=C(O)C1CC[NH+](c2ccccc2)CC1	964
benzyl	O=C(O)C1CCN(Cc2ccccc2)CC1	O=C(O)C1CC[NH+](Cc2ccccc2)CC1	980